Heats of reaction, calculated (isolated molecules, 298.15 K, machine-learned potential, ±0.6 kcal/mol)

reaction	type	heat of reaction (kcal/mol)	Gibbs energy of reaction (kcal/mol)
CS(=O)(=O)CC(=O)OCCl + ClCl (chlorine) = CS(=O)(=O)C(Cl)C(=O)OCCl + Cl (hydrogen chloride)	chlorination of a saturated carbon	-21.7	-21.0
C#CCC=C=COc1ccccc1 + C=CC=C (1,3-butadiene) = C#CCC=C1CC=CCC1Oc1ccccc1	Diels-Alder reaction with 1,3-butadiene	-55.8	-40.3
CN(C)c1cccc(OCS(C)(=O)=O)c1 + O[N+](=O)[O-] (nitric acid) = CN(C)c1cc(OCS(C)(=O)=O)ccc1[N+](=O)[O-] + O (water)	nitration of the aromatic ring with nitric acid	-24.5	-22.5
CN=C(CC1CO1)C(F)F + [H][H] (hydrogen) = CNC(CC1CO1)C(F)F	hydrogenation of the C=N bond	-22.9	-13.3
CC(=O)C1=CCCC1C(N)=O + C#N (hydrogen cyanide) = CC(O)(C#N)C1=CCCC1C(N)=O	addition of hydrogen cyanide to the carbonyl group	-6.6	4.9
C=C(C)C(O)C=COc1ccccc1 + ClCl (chlorine) = C=C(C)C(O)C=COc1ccc(Cl)cc1 + Cl (hydrogen chloride)	chlorination of the aromatic ring	-28.7	-28.2
COC(=O)OC[N+](=O)[O-] + ClCl (chlorine) = O=C(OCCl)OC[N+](=O)[O-] + Cl (hydrogen chloride)	chlorination of a saturated carbon	-27.2	-26.4
CC#CCC=C=CCl + ClCl (chlorine) = CC#CC(Cl)C=C=CCl + Cl (hydrogen chloride)	chlorination of a saturated carbon	-26.3	-25.8
NCC1=CC1C(F)(F)F + O (water) = NCC1(O)CC1C(F)(F)F	addition of water to the C=C bond	-34.3	-21.4
CC(C(=O)O)C1CC1 + ClCl (chlorine) = O=C(O)C(CCl)C1CC1 + Cl (hydrogen chloride)	chlorination of a saturated carbon	-28.3	-27.8
C=Cc1ccccc1OC + O (water) = COc1ccccc1C(C)O	addition of water to the C=C bond	-10.4	1.3
[SiH3]CC=CC1CC1 + [H][H] (hydrogen) = CCCC=CC[SiH3]	opening of the three-membered ring with hydrogen	-35.7	-28.1